# Conformers, calculated (gas phase, atoms numbered as in the SMILES, hydrogens last, machine-learned potential, ±0.1 kcal/mol)

## CCc1cccc(C(=O)NCCN)c1

conformer: shape, relative energy (kcal/mol)
1: C1-C2-C3-C4 97°; C6-C7-C8-O9 173°; C7-C8-N10-C11 179°; C8-N10-C11-C12 153°; N10-C11-C12-N13 55°, 0.00
2: C1-C2-C3-C4 92°; C6-C7-C8-O9 13°; C7-C8-N10-C11 -179°; C8-N10-C11-C12 -151°; N10-C11-C12-N13 -54°, 0.13
3: C1-C2-C3-C4 8°; C6-C7-C8-O9 161°; C7-C8-N10-C11 -176°; C8-N10-C11-C12 -162°; N10-C11-C12-N13 -56°, 0.59
4: C1-C2-C3-C4 -7°; C6-C7-C8-O9 -22°; C7-C8-N10-C11 -175°; C8-N10-C11-C12 -170°; N10-C11-C12-N13 -55°, 0.75
5: C1-C2-C3-C4 -89°; C6-C7-C8-O9 -157°; C7-C8-N10-C11 178°; C8-N10-C11-C12 -80°; N10-C11-C12-N13 -57°, 0.79

## CCc1cccc(C(=O)NCN)c1

1: C1-C2-C3-C4 -88°; C6-C7-C8-O9 161°; C7-C8-N10-C11 -177°; C8-N10-C11-N12 68°; N10-C11-N12-H25 -61°, 0.00
2: C1-C2-C3-C4 86°; C6-C7-C8-O9 -23°; C7-C8-N10-C11 -177°; C8-N10-C11-N12 -71°; N10-C11-N12-H25 -56°, 0.35
3: C1-C2-C3-C4 -84°; C6-C7-C8-O9 -20°; C7-C8-N10-C11 -173°; C8-N10-C11-N12 74°; N10-C11-N12-H25 169°, 1.29
4: C1-C2-C3-C4 88°; C6-C7-C8-O9 159°; C7-C8-N10-C11 -176°; C8-N10-C11-N12 -164°; N10-C11-N12-H25 80°, 2.08
5: C1-C2-C3-C4 95°; C6-C7-C8-O9 20°; C7-C8-N10-C11 178°; C8-N10-C11-N12 159°; N10-C11-N12-H25 161°, 2.24

## CCc1cccc(C(=O)NCNC(C)=O)c1

1: C1-C2-C3-C4 -88°; C6-C7-C8-O9 161°; C7-C8-N10-C11 -173°; C8-N10-C11-N12 69°; N10-C11-N12-C13 68°, 0.00
2: C1-C2-C3-C4 96°; C6-C7-C8-O9 21°; C7-C8-N10-C11 173°; C8-N10-C11-N12 -68°; N10-C11-N12-C13 -67°, 0.09
3: C1-C2-C3-C4 -83°; C6-C7-C8-O9 -155°; C7-C8-N10-C11 -170°; C8-N10-C11-N12 70°; N10-C11-N12-C13 67°, 0.40
4: C1-C2-C3-C4 98°; C6-C7-C8-O9 -154°; C7-C8-N10-C11 -170°; C8-N10-C11-N12 70°; N10-C11-N12-C13 67°, 0.43
5: C1-C2-C3-C4 -173°; C6-C7-C8-O9 19°; C7-C8-N10-C11 172°; C8-N10-C11-N12 -68°; N10-C11-N12-C13 -67°, 0.80

## CCc1cccc(C(=O)NCO)c1

1: C1-C2-C3-C4 92°; C6-C7-C8-O9 159°; C7-C8-N10-C11 -176°; C8-N10-C11-O12 64°; N10-C11-O12-H25 -67°; hydrogen bond O12-H···O9 2.27 Å, 0.00
2: C1-C2-C3-C4 89°; C6-C7-C8-O9 -21°; C7-C8-N10-C11 -176°; C8-N10-C11-O12 64°; N10-C11-O12-H25 -67°; hydrogen bond O12-H···O9 2.28 Å, 0.15
3: C1-C2-C3-C4 -90°; C6-C7-C8-O9 -20°; C7-C8-N10-C11 -176°; C8-N10-C11-O12 64°; N10-C11-O12-H25 -68°; hydrogen bond O12-H···O9 2.28 Å, 0.18
4: C1-C2-C3-C4 83°; C6-C7-C8-O9 -19°; C7-C8-N10-C11 177°; C8-N10-C11-O12 -65°; N10-C11-O12-H25 67°, 0.87
5: C1-C2-C3-C4 -26°; C6-C7-C8-O9 -160°; C7-C8-N10-C11 176°; C8-N10-C11-O12 -65°; N10-C11-O12-H25 68°; hydrogen bond O12-H···O9 2.30 Å, 0.92